Conformers, computed (gas phase, atoms numbered as in the SMILES, hydrogens last, ±0.4 kJ/mol)

CP(C)[C@@H](C#N)C[S@](C)=O

| conformer | shape | energy above the lowest (kJ/mol) |
| --- | --- | --- |
| 1 | C1-P2-C4-C5 51°; P2-C4-C7-S8 148°; C4-C7-S8-C9 74° | 0.0 |
| 2 | C1-P2-C4-C5 -46°; P2-C4-C7-S8 67°; C4-C7-S8-C9 164° | 4.4 |
| 3 | C1-P2-C4-C5 159°; P2-C4-C7-S8 143°; C4-C7-S8-C9 67° | 5.0 |
| 4 | C1-P2-C4-C5 -78°; P2-C4-C7-S8 140°; C4-C7-S8-C9 68° | 9.7 |

CC(=O)C/C=C/c1cccc(C(C)=O)c1

| conformer | shape | energy above the lowest (kJ/mol) |
| --- | --- | --- |
| 1 | C1-C2-C4-C5 166°; C2-C4-C5-C6 -128°; C5-C6-C7-C8 -14°; C10-C11-C12-C13 0° | 0.0 |
| 2 | C1-C2-C4-C5 168°; C2-C4-C5-C6 -132°; C5-C6-C7-C8 -19°; C10-C11-C12-C13 -1° | 0.0 |
| 3 | C1-C2-C4-C5 -169°; C2-C4-C5-C6 131°; C5-C6-C7-C8 -159°; C10-C11-C12-C13 -178° | 0.3 |
| 4 | C1-C2-C4-C5 -86°; C2-C4-C5-C6 113°; C5-C6-C7-C8 -11°; C10-C11-C12-C13 -1° | 0.5 |
| 5 | C1-C2-C4-C5 -85°; C2-C4-C5-C6 114°; C5-C6-C7-C8 -4°; C10-C11-C12-C13 179° | 1.9 |

CC(=O)C/C=C\c1cccc(C(C)=O)c1

| conformer | shape | energy above the lowest (kJ/mol) |
| --- | --- | --- |
| 1 | C1-C2-C4-C5 72°; C2-C4-C5-C6 104°; C5-C6-C7-C8 141°; C10-C11-C12-C13 174° | 0.0 |
| 2 | C1-C2-C4-C5 161°; C2-C4-C5-C6 -102°; C5-C6-C7-C8 -143°; C10-C11-C12-C13 -7° | 2.8 |
| 3 | C1-C2-C4-C5 158°; C2-C4-C5-C6 102°; C5-C6-C7-C8 134°; C10-C11-C12-C13 176° | 3.6 |
| 4 | C1-C2-C4-C5 75°; C2-C4-C5-C6 103°; C5-C6-C7-C8 -37°; C10-C11-C12-C13 2° | 4.6 |